Calculated vibrations (isolated molecules, harmonic)

CC(C)(C)NC[C@H]1C[C@H](CCO)C1, C11H23NO:

Frequencies (harmonic, cm-1): 20, 35, 46, 70, 102, 136, 159, 197, 214, 232, 259, 270, 282, 292, 332, 344, 360, 394, 417, 448, 477, 498, 518, 692, 752, 776, 791, 821, 849, 900, 925, 931, 938, 942, 953, 959, 982, 987, 1027, 1047, 1050, 1072, 1099, 1112, 1144, 1146, 1168, 1192, 1198, 1230, 1248, 1256, 1270, 1275, 1277, 1287, 1297, 1312, 1348, 1351, 1391, 1394, 1398, 1406, 1413, 1423, 1424, 1474, 1480, 1481, 1488, 1491, 1494, 1500, 1508, 1515, 1517, 1526, 1528, 2944, 3014, 3021, 3025, 3029, 3038, 3038, 3045, 3055, 3061, 3074, 3077, 3098, 3102, 3104, 3107, 3108, 3110, 3115, 3121, 3126, 3488, 3853
Zero-point energy: 207.7 kcal/mol
Entropy at 298.15 K (vibrations below 60 cm^-1 counted as 60): 519.5 J/(mol K)
Rotational constants (GHz): 2.446, 0.246, 0.244

CC(=O)NC=C=CCc1ccncc1, C11H12N2O:

Frequencies (harmonic, cm-1): 18, 18, 25, 37, 72, 83, 141, 154, 264, 279, 321, 347, 384, 394, 481, 493, 506, 556, 612, 626, 678, 680, 753, 762, 798, 857, 884, 908, 930, 956, 978, 987, 1002, 1006, 1010, 1058, 1091, 1103, 1106, 1186, 1200, 1237, 1246, 1256, 1276, 1294, 1348, 1370, 1405, 1428, 1446, 1480, 1488, 1498, 1533, 1565, 1612, 1651, 1759, 2033, 3036, 3059, 3077, 3131, 3142, 3152, 3167, 3172, 3186, 3192, 3204, 3655
Zero-point energy: 131.3 kcal/mol
Entropy at 298.15 K (vibrations below 60 cm^-1 counted as 60): 498.6 J/(mol K)
Rotational constants (GHz): 0.965, 0.413, 0.344

CCOCNCc1ocnc1N(C)c1nc(N)co1, C11H17N5O3:

Frequencies (harmonic, cm-1): 18, 25, 29, 42, 54, 73, 98, 107, 119, 132, 167, 197, 217, 236, 246, 258, 275, 293, 332, 339, 358, 404, 426, 463, 487, 580, 587, 614, 634, 649, 689, 723, 727, 755, 769, 801, 823, 850, 854, 867, 947, 959, 984, 988, 1036, 1050, 1071, 1088, 1113, 1128, 1146, 1157, 1165, 1171, 1187, 1191, 1193, 1197, 1233, 1272, 1281, 1300, 1318, 1348, 1367, 1393, 1398, 1424, 1430, 1438, 1455, 1468, 1493, 1494, 1496, 1502, 1510, 1514, 1517, 1540, 1560, 1640, 1655, 1699, 1702, 2983, 2984, 2992, 3032, 3048, 3054, 3068, 3088, 3128, 3133, 3137, 3172, 3284, 3310, 3550, 3566, 3671
Zero-point energy: 185.5 kcal/mol
Entropy at 298.15 K (vibrations below 60 cm^-1 counted as 60): 601.5 J/(mol K)
Rotational constants (GHz): 0.533, 0.221, 0.165

COCSCS, C3H8OS2:

Frequencies (harmonic, cm-1): 59, 93, 133, 199, 235, 263, 322, 387, 474, 650, 717, 753, 776, 919, 946, 1020, 1128, 1185, 1193, 1218, 1249, 1315, 1345, 1437, 1466, 1480, 1498, 1518, 2709, 3014, 3019, 3069, 3088, 3114, 3136, 3152
Zero-point energy: 69.0 kcal/mol
Entropy at 298.15 K (vibrations below 60 cm^-1 counted as 60): 377.2 J/(mol K)
Rotational constants (GHz): 2.906, 1.695, 1.237

CC(C)COC(=O)c1ccnc(NN)c1, C10H15N3O2:

Frequencies (harmonic, cm-1): 26, 39, 51, 77, 102, 138, 173, 180, 219, 232, 239, 247, 267, 280, 327, 375, 420, 433, 442, 486, 526, 551, 583, 684, 720, 754, 777, 821, 842, 852, 891, 908, 937, 937, 964, 987, 988, 999, 1006, 1041, 1128, 1134, 1163, 1192, 1206, 1210, 1277, 1288, 1317, 1327, 1345, 1351, 1371, 1383, 1409, 1415, 1424, 1435, 1489, 1497, 1502, 1505, 1512, 1519, 1528, 1614, 1662, 1713, 1780, 3029, 3030, 3053, 3069, 3101, 3107, 3119, 3122, 3130, 3180, 3200, 3237, 3464, 3544, 3618
Zero-point energy: 157.6 kcal/mol
Entropy at 298.15 K (vibrations below 60 cm^-1 counted as 60): 518.3 J/(mol K)
Rotational constants (GHz): 1.742, 0.239, 0.224

C[C@@H](CCN(C)C)[N+](=O)[O-], C6H14N2O2:

Frequencies (harmonic, cm-1): 14, 40, 52, 108, 170, 233, 249, 260, 271, 285, 351, 357, 404, 438, 526, 561, 641, 742, 797, 844, 900, 925, 1000, 1012, 1069, 1087, 1103, 1124, 1134, 1158, 1186, 1214, 1286, 1306, 1315, 1334, 1361, 1395, 1407, 1416, 1427, 1444, 1471, 1479, 1495, 1499, 1501, 1510, 1512, 1513, 1519, 1610, 2932, 2937, 2944, 3050, 3058, 3073, 3080, 3085, 3109, 3127, 3129, 3130, 3135, 3147
Zero-point energy: 131.5 kcal/mol
Entropy at 298.15 K (vibrations below 60 cm^-1 counted as 60): 442.4 J/(mol K)
Rotational constants (GHz): 2.019, 0.842, 0.728